## Conformers, calculated (gas phase, atoms numbered as in the SMILES, hydrogens last, ±0.4 kJ/mol)

### C=C(CO/C=C/c1ccc(C#N)cc1)NC(C)=O

conformer: shape | ΔE (kJ/mol)
1: C1-C2-C3-O4 144°; C2-C3-O4-C5 -75°; C3-O4-C5-C6 5°; C5-C6-C7-C8 -157°; C1-C2-N15-C16 -1° | 0.0
2: C1-C2-C3-O4 -144°; C2-C3-O4-C5 74°; C3-O4-C5-C6 -5°; C5-C6-C7-C8 -25°; C1-C2-N15-C16 4° | 0.0
3: C1-C2-C3-O4 -134°; C2-C3-O4-C5 -180°; C3-O4-C5-C6 0°; C5-C6-C7-C8 -161°; C1-C2-N15-C16 -1° | 2.5
4: C1-C2-C3-O4 134°; C2-C3-O4-C5 -66°; C3-O4-C5-C6 -176°; C5-C6-C7-C8 -163°; C1-C2-N15-C16 1° | 2.7
5: C1-C2-C3-O4 3°; C2-C3-O4-C5 179°; C3-O4-C5-C6 0°; C5-C6-C7-C8 19°; C1-C2-N15-C16 172° | 5.4

### C=C(CO/C=C\c1ccc(C#N)cc1)NC(C)=O

1: C1-C2-C3-O4 -134°; C2-C3-O4-C5 66°; C3-O4-C5-C6 -173°; C5-C6-C7-C8 -6°; C1-C2-N15-C16 0° | 0.0
2: C1-C2-C3-O4 -127°; C2-C3-O4-C5 66°; C3-O4-C5-C6 -151°; C5-C6-C7-C8 -7°; C1-C2-N15-C16 -154° | 2.3
3: C1-C2-C3-O4 135°; C2-C3-O4-C5 171°; C3-O4-C5-C6 -174°; C5-C6-C7-C8 -11°; C1-C2-N15-C16 5° | 4.5
4: C1-C2-C3-O4 -6°; C2-C3-O4-C5 -81°; C3-O4-C5-C6 167°; C5-C6-C7-C8 4°; C1-C2-N15-C16 -166° | 6.7
5: C1-C2-C3-O4 -9°; C2-C3-O4-C5 165°; C3-O4-C5-C6 171°; C5-C6-C7-C8 -4°; C1-C2-N15-C16 -164° | 9.5